Computed tautomeric equilibria (gas phase, 298.15 K, machine-learned potential, ±0.4 kcal/mol)

| tautomer A | tautomer B | ΔH (A to B) (kcal/mol) | ΔG (A to B) (kcal/mol) |
| --- | --- | --- | --- |
| O=C1CCCC1C(F)F | OC1=C(C(F)F)CCC1 | 9.8 | 10.0 |
| O=C1CCCC1C(F)F | OC1=CCCC1C(F)F | 11.0 | 11.2 |
| CC(=O)CC[N+](=O)[O-] | C=C(O)C=C[NH+]([O-])O | 43.5 | 44.6 |
| CC(=O)CC[N+](=O)[O-] | CC(=O)CC=[N+]([O-])O | 12.9 | 12.7 |
| CC(=O)CC[N+](=O)[O-] | CC(O)=CC[N+](=O)[O-] | 8.3 | 9.1 |
| CC(=O)CC[N+](=O)[O-] | C=C(O)CC=[N+]([O-])O | 22.0 | 23.0 |
| CC(C)CC(=O)O | CC(C)C=C(O)O | 26.4 | 25.8 |
| O=C1CC(O)CN1Br | OC1=CC(O)CN1Br | 20.2 | 20.3 |
| CS(=O)CCN=O | CS(=O)CC=NO | -15.8 | -15.2 |
| CC(=O)N=CCF | C=C(O)N=CCF | 14.3 | 15.2 |